## Geometry and vibrations, calculated (isolated molecules, Å, at the energy minimum)

### C#Cc1cccc(NC)c1NC(=O)c1ccco1, C14H12N2O2

30
C#Cc1cccc(NC)c1NC(=O)c1ccco1
C 2.624 -1.805 -0.595
H 2.027 -1.622 -3.371
H 4.332 -2.198 0.628
C -4.151 2.651 0.087
C -0.951 0.938 -0.518
C -2.236 1.535 -0.122
H 0.359 -2.074 -3.761
H -0.841 0.144 1.322
C 1.646 -0.371 1.562
O -2.745 1.251 1.112
C 0.651 0.964 3.608
N -0.403 0.116 0.413
H -5.000 3.283 -0.097
O -0.464 1.187 -1.613
H -4.443 1.821 2.141
H -2.881 2.768 -1.780
H 3.455 -0.917 2.575
C -3.910 1.940 1.217
H 3.018 -2.370 -1.427
C 0.887 -0.462 0.387
C 1.123 0.355 2.677
C 1.365 -1.202 -0.715
C 2.890 -1.000 1.659
N 0.571 -1.380 -1.831
C 1.112 -2.078 -2.977
C 3.370 -1.710 0.572
H 1.328 -3.115 -2.724
C -3.055 2.387 -0.790
H 0.259 1.505 4.433
H 0.066 -0.537 -2.073

Harmonic vibrations (cm^-1): 36, 50, 58, 86, 99, 141, 146, 166, 180, 233, 246, 269, 306, 321, 336, 406, 426, 467, 507, 540, 545, 585, 602, 603, 610, 622, 625, 664, 678, 735, 751, 761, 775, 795, 838, 853, 876, 889, 899, 900, 947, 974, 980, 1027, 1094, 1104, 1120, 1148, 1155, 1185, 1193, 1198, 1259, 1262, 1268, 1310, 1345, 1357, 1420, 1462, 1470, 1503, 1510, 1522, 1527, 1561, 1580, 1626, 1639, 1654, 1725, 2159, 2995, 3081, 3137, 3193, 3215, 3221, 3265, 3280, 3293, 3460, 3490, 3571
Zero-point energy: 611 kJ/mol
Entropy at 298.15 K (vibrations below 60 cm^-1 counted as 60): 529.3 J/(mol K)
Rotational constants (GHz): 0.698, 0.295, 0.217

### CC(C)(C)[C@H]1NC(=O)[C@H]1B(O)O, C7H14BNO3

26
CC(C)(C)[C@H]1NC(=O)[C@H]1B(O)O
H 2.083 0.582 0.556
H 0.602 0.882 -2.882
H 1.186 -2.150 -0.862
C 0.543 -0.120 -2.453
C -2.225 0.370 0.569
C 1.991 0.506 -0.526
C 0.635 -0.071 -0.926
H -2.285 0.136 -1.571
B -0.316 0.089 2.302
H -2.067 -0.631 2.709
H 0.676 -1.529 0.696
N -1.838 0.457 -0.728
H -0.388 -0.583 -2.784
H -1.016 1.940 1.412
O -1.164 -0.648 3.060
H 2.793 -0.135 -0.894
H -0.247 1.877 -0.819
H 1.168 -0.317 3.465
O 0.995 0.181 2.662
H -0.527 -1.875 -0.556
H 1.365 -0.709 -2.860
C -0.890 0.907 1.076
O -3.223 -0.049 1.115
H 2.131 1.498 -0.959
C 0.474 -1.484 -0.373
C -0.456 0.878 -0.429

Harmonic vibrations (cm^-1): 55, 72, 94, 133, 164, 214, 221, 250, 262, 285, 306, 344, 356, 379, 387, 443, 454, 520, 545, 588, 621, 675, 720, 760, 804, 834, 906, 950, 956, 960, 964, 1007, 1037, 1045, 1055, 1072, 1131, 1148, 1203, 1230, 1246, 1257, 1296, 1314, 1382, 1386, 1396, 1406, 1408, 1435, 1445, 1489, 1491, 1499, 1515, 1520, 1530, 1817, 3023, 3030, 3038, 3045, 3056, 3097, 3099, 3105, 3109, 3126, 3134, 3621, 3692, 3843
Zero-point energy: 574 kJ/mol
Entropy at 298.15 K (vibrations below 60 cm^-1 counted as 60): 462.3 J/(mol K)
Rotational constants (GHz): 1.250, 0.828, 0.593

### C[C@H](O)C[C@H]1C[C@](N)(C(F)(F)F)[C@H](Cl)N1, C8H14ClF3N2O

29
C[C@H](O)C[C@H]1C[C@](N)(C(F)(F)F)[C@H](Cl)N1
H 1.992 1.385 3.454
C 2.265 2.087 2.667
H -1.230 0.091 0.959
H 1.575 2.690 0.733
C -1.282 -2.054 -2.523
H -0.640 2.205 1.343
C 1.283 1.984 1.521
N -1.388 -2.227 -0.081
H 0.981 -1.649 -0.436
H 0.981 -0.140 1.688
H 2.248 3.092 3.083
H 3.277 1.864 2.331
C 0.347 0.448 -0.280
N -1.070 0.617 0.104
F -0.698 -3.265 -2.523
H 0.574 1.245 -0.991
F -2.596 -2.254 -2.703
H 2.284 0.334 0.598
H -2.838 -0.265 -0.600
C 0.436 -0.909 -1.022
O 0.013 2.351 2.039
C -1.021 -1.354 -1.191
C -1.824 -0.054 -0.925
C 1.269 0.584 0.917
H -0.765 -3.022 -0.041
H 0.935 -0.800 -1.982
H -2.328 -2.584 -0.200
Cl -1.959 1.010 -2.352
F -0.818 -1.409 -3.587

Harmonic vibrations (cm^-1): 29, 61, 75, 86, 122, 148, 170, 203, 234, 241, 270, 282, 327, 349, 357, 367, 404, 436, 468, 486, 492, 516, 587, 594, 605, 694, 736, 771, 824, 834, 863, 887, 889, 929, 964, 995, 1026, 1038, 1055, 1095, 1102, 1121, 1142, 1165, 1189, 1194, 1218, 1229, 1248, 1283, 1303, 1312, 1328, 1332, 1347, 1363, 1378, 1391, 1399, 1413, 1461, 1472, 1485, 1493, 1494, 1508, 1666, 2976, 3017, 3044, 3052, 3070, 3075, 3123, 3132, 3135, 3135, 3479, 3498, 3590, 3728
Zero-point energy: 614 kJ/mol
Entropy at 298.15 K (vibrations below 60 cm^-1 counted as 60): 512.1 J/(mol K)
Rotational constants (GHz): 1.040, 0.294, 0.264

### C[C@H](O)C[C@H]1C[C@@](N)(C(F)(F)F)[C@@H](Cl)N1, C8H14ClF3N2O

29
C[C@H](O)C[C@H]1C[C@@](N)(C(F)(F)F)[C@@H](Cl)N1
C -1.735 0.183 1.354
C -2.891 -0.686 1.842
N -2.015 1.528 1.843
Cl -0.025 -1.994 1.847
H 2.269 -0.714 -3.588
H 1.478 0.408 1.128
H 3.825 -0.268 -2.892
C -0.031 0.556 -0.324
H 2.950 -1.669 -2.260
H -0.227 0.070 2.955
C 2.128 0.218 -1.648
H 2.007 1.227 -2.062
F -2.939 -1.885 1.263
F -4.058 -0.081 1.550
H -1.221 2.121 1.639
O 2.883 0.303 -0.436
C 0.760 -0.325 -1.286
H -2.831 1.910 1.386
H 3.765 0.613 -0.648
C -0.347 -0.173 1.907
N 0.486 0.574 1.055
C -1.485 0.073 -0.156
H -2.196 0.670 -0.724
H 0.185 -0.422 -2.211
H 0.867 -1.324 -0.856
H -1.568 -0.965 -0.472
C 2.836 -0.662 -2.659
F -2.856 -0.869 3.159
H -0.013 1.581 -0.706

Harmonic vibrations (cm^-1): 46, 48, 71, 80, 140, 149, 174, 224, 233, 249, 272, 283, 284, 305, 343, 354, 372, 397, 424, 454, 473, 500, 516, 585, 593, 664, 719, 732, 779, 834, 845, 867, 886, 902, 964, 972, 990, 1030, 1084, 1090, 1105, 1128, 1153, 1164, 1175, 1190, 1218, 1239, 1245, 1275, 1284, 1301, 1307, 1314, 1332, 1379, 1392, 1404, 1416, 1425, 1437, 1464, 1472, 1496, 1500, 1507, 1644, 2991, 3013, 3032, 3036, 3074, 3089, 3111, 3127, 3130, 3160, 3515, 3584, 3607, 3844
Zero-point energy: 611 kJ/mol
Entropy at 298.15 K (vibrations below 60 cm^-1 counted as 60): 516.7 J/(mol K)
Rotational constants (GHz): 1.069, 0.300, 0.284

### C[C@H](O)C[C@@H]1C[C@](N)(C(F)(F)F)[C@@H](Cl)N1, C8H14ClF3N2O

29
C[C@H](O)C[C@@H]1C[C@](N)(C(F)(F)F)[C@@H](Cl)N1
N 0.398 -2.262 -2.294
F 2.483 -2.999 -0.597
N 0.604 0.768 -0.374
H -2.369 1.969 0.288
C -1.137 1.683 2.033
F 3.027 -0.949 -0.259
H 1.811 0.568 -2.061
C -0.416 -0.050 0.276
C 2.381 -1.769 -1.093
C -0.582 0.290 1.744
H 0.420 1.762 -0.378
F 3.047 -1.747 -2.259
C 0.905 0.181 -1.608
H -1.258 1.774 3.117
C 0.137 -1.453 0.024
H -0.638 -2.211 -0.058
H -0.588 -2.078 -2.420
H 0.390 0.181 2.235
H -1.381 0.054 -0.237
C -2.470 1.960 1.372
H 0.601 2.580 2.002
Cl -0.380 0.538 -2.906
H -1.254 -0.444 2.198
C 0.925 -1.355 -1.301
H -2.842 2.933 1.683
H -3.201 1.200 1.649
H 0.835 -2.097 -3.193
H 0.801 -1.735 0.841
O -0.250 2.707 1.576

Harmonic vibrations (cm^-1): 25, 47, 70, 89, 120, 145, 178, 215, 239, 248, 264, 286, 302, 317, 342, 350, 380, 383, 430, 463, 487, 524, 558, 590, 606, 676, 679, 743, 762, 826, 835, 871, 903, 912, 961, 971, 1004, 1038, 1061, 1092, 1102, 1122, 1150, 1178, 1182, 1198, 1227, 1249, 1262, 1275, 1288, 1294, 1300, 1326, 1346, 1384, 1390, 1406, 1422, 1424, 1446, 1465, 1477, 1494, 1498, 1513, 1672, 2992, 3006, 3024, 3048, 3070, 3074, 3127, 3134, 3137, 3147, 3510, 3570, 3593, 3829
Zero-point energy: 612 kJ/mol
Entropy at 298.15 K (vibrations below 60 cm^-1 counted as 60): 516.5 J/(mol K)
Rotational constants (GHz): 0.826, 0.343, 0.292